Reaction enthalpies from bond strengths, computed (gas phase, 298.15 K, bond dissociation enthalpies in kJ/mol, ±2 kJ/mol)

NC(=O)CC(N)CS + O (water) → NO (hydroxylamine) + NC(=O)CCCS; broken N-C in NC(=O)CC(N)CS 366.9, O-H in O (water) 496.4; formed N-O in NO (hydroxylamine) 265.9, C-H in NC(=O)CCCS 410.0; ΔH 863.3 - 675.9 = 187.4 kJ/mol

CCCCCOOC + O (water) → CCCCCOO + CO (methanol); broken O-O in CCCCCOOC 159.8, O-H in O (water) 496.4; formed O-O in CCCCCOO 184.0, O-H in CO (methanol) 438.1; ΔH 656.2 - 622.1 = 34.1 kJ/mol

N#CC1CC(F)C(=O)O1 + OO (hydrogen peroxide) → O=C1OC(O)CC1F + N#CO; broken C-C in N#CC1CC(F)C(=O)O1 467.7, O-O in OO (hydrogen peroxide) 209.5; formed C-O in O=C1OC(O)CC1F 423.3, C-O in N#CO 491.9; ΔH 677.2 - 915.2 = -238.0 kJ/mol